## Computed bond dissociation enthalpies (gas phase, 298.15 K, ±0.02 eV)

### COC(=O)NCC(C)(C)C

bond: radicals formed | bond dissociation enthalpy (eV)
C-C: [CH2]NC(=O)OC + tert-butyl radical (C[C](C)C) | 3.550
C-O: methyl radical ([CH3]) + CC(C)(C)CNC([O])=O | 3.775
C-C: COC(=O)NC[C](C)C + methyl radical ([CH3]) | 3.829
C-H: COC(=O)N[CH]C(C)(C)C + hydrogen atom ([H]) | 4.123
C-N: COC([NH])=O + [CH2]C(C)(C)C | 4.233
C-H: [CH2]OC(=O)NCC(C)(C)C + hydrogen atom ([H]) | 4.291
C-O: methoxy radical (C[O]) + CC(C)(C)CN[C]=O | 4.308
C-N: CO[C]=O + CC(C)(C)C[NH] | 4.412
C-H: [CH2]C(C)(C)CNC(=O)OC + hydrogen atom ([H]) | 4.427
N-H: COC(=O)[N]CC(C)(C)C + hydrogen atom ([H]) | 4.644

### COC(=O)NCC(C)=O

C-C: [CH2]NC(=O)OC + acetyl radical (C[C]=O) | 3.396
C-H: COC(=O)N[CH]C(C)=O + hydrogen atom ([H]) | 3.509
C-C: COC(=O)NC[C]=O + methyl radical ([CH3]) | 3.757
C-O: methyl radical ([CH3]) + CC(=O)CNC([O])=O | 3.803
C-N: COC([NH])=O + [CH2]C(C)=O | 3.960
C-H: [CH2]C(=O)CNC(=O)OC + hydrogen atom ([H]) | 4.178
C-H: [CH2]OC(=O)NCC(C)=O + hydrogen atom ([H]) | 4.297
C-O: methoxy radical (C[O]) + CC(=O)CN[C]=O | 4.319
C-N: CO[C]=O + CC(=O)C[NH] | 4.436
N-H: COC(=O)[N]CC(C)=O + hydrogen atom ([H]) | 4.744

### COC(=O)NCC(C)C

C-C: [CH2]NC(=O)OC + isopropyl radical (C[CH]C) | 3.582
C-O: methyl radical ([CH3]) + CC(C)CNC([O])=O | 3.779
C-C: C[CH]CNC(=O)OC + methyl radical ([CH3]) | 3.881
C-H: COC(=O)N[CH]C(C)C + hydrogen atom ([H]) | 4.096
C-N: COC([NH])=O + [CH2]C(C)C | 4.204
C-H: COC(=O)NC[C](C)C + hydrogen atom ([H]) | 4.230
C-H: [CH2]OC(=O)NCC(C)C + hydrogen atom ([H]) | 4.296
C-O: methoxy radical (C[O]) + CC(C)CN[C]=O | 4.311
C-N: CO[C]=O + CC(C)C[NH] | 4.415
C-H: [CH2]C(C)CNC(=O)OC + hydrogen atom ([H]) | 4.428
N-H: COC(=O)[N]CC(C)C + hydrogen atom ([H]) | 4.654

### COC(=O)NCC1CC1

C-O: methyl radical ([CH3]) + [O]C(=O)NCC1CC1 | 3.781
C-C: [CH2]NC(=O)OC + [CH]1CC1 | 4.030
C-H: COC(=O)N[CH]C1CC1 + hydrogen atom ([H]) | 4.030
C-N: COC([NH])=O + [CH2]C1CC1 | 4.065
C-H: [CH2]OC(=O)NCC1CC1 + hydrogen atom ([H]) | 4.292
C-O: methoxy radical (C[O]) + O=[C]NCC1CC1 | 4.305
C-N: CO[C]=O + [NH]CC1CC1 | 4.414
C-H: COC(=O)NC[C]1CC1 + hydrogen atom ([H]) | 4.626
N-H: COC(=O)[N]CC1CC1 + hydrogen atom ([H]) | 4.666
C-H: COC(=O)NCC1[CH]C1 + hydrogen atom ([H]) | 4.718